**Vibrations (computed, isolated molecules, harmonic)**

**C[Si](C)(C)n1c(CN[C@@H]2CCO[C@H](CN)C2)cc2cc(F)ccc21, C18H28FN3OSi**

Frequencies (harmonic, cm-1): 18, 21, 31, 45, 51, 78, 100, 111, 113, 132, 143, 148, 172, 179, 192, 204, 222, 233, 247, 254, 260, 268, 285, 286, 308, 326, 340, 354, 384, 419, 432, 440, 443, 461, 479, 509, 529, 599, 612, 618, 640, 652, 672, 689, 704, 706, 732, 754, 775, 780, 789, 800, 810, 826, 829, 851, 861, 865, 872, 874, 886, 908, 912, 937, 939, 960, 975, 993, 1007, 1023, 1056, 1086, 1090, 1119, 1136, 1138, 1146, 1151, 1166, 1186, 1206, 1213, 1224, 1233, 1248, 1270, 1284, 1288, 1292, 1297, 1297, 1302, 1320, 1330, 1336, 1363, 1370, 1376, 1384, 1401, 1407, 1418, 1420, 1439, 1455, 1462, 1466, 1469, 1476, 1478, 1485, 1486, 1494, 1502, 1507, 1509, 1510, 1525, 1598, 1628, 1652, 1666, 2902, 2959, 2974, 2980, 3002, 3026, 3030, 3031, 3033, 3043, 3074, 3084, 3091, 3104, 3108, 3108, 3110, 3111, 3120, 3127, 3160, 3208, 3211, 3234, 3241, 3486, 3508, 3595
Zero-point energy: 1161 kJ/mol
Entropy at 298.15 K (vibrations below 60 cm^-1 counted as 60): 698.8 J/(mol K)
Rotational constants (GHz): 0.463, 0.096, 0.087

**O=C(O)[C@@]1(Cl)C[C@@H](Cl)COC[C@@H]1/C=N\O, C8H11Cl2NO4**

Frequencies (harmonic, cm-1): 45, 49, 58, 108, 118, 137, 145, 199, 214, 222, 245, 288, 305, 316, 350, 419, 428, 459, 509, 515, 573, 587, 603, 621, 659, 715, 738, 771, 871, 882, 900, 925, 932, 984, 1031, 1044, 1068, 1100, 1124, 1142, 1166, 1169, 1204, 1246, 1273, 1296, 1301, 1327, 1338, 1358, 1369, 1381, 1383, 1401, 1410, 1430, 1482, 1490, 1513, 1701, 1832, 3028, 3032, 3066, 3085, 3110, 3118, 3123, 3129, 3182, 3770, 3842
Zero-point energy: 520 kJ/mol
Entropy at 298.15 K (vibrations below 60 cm^-1 counted as 60): 511.9 J/(mol K)
Rotational constants (GHz): 0.652, 0.363, 0.309

**O=C(O)[C@@]1(Cl)C[C@@H](Cl)COC[C@H]1/C=N/O, C8H11Cl2NO4**

Frequencies (harmonic, cm-1): 56, 75, 88, 106, 122, 126, 153, 176, 201, 222, 276, 298, 300, 317, 333, 356, 381, 386, 392, 519, 521, 564, 576, 612, 678, 737, 780, 793, 861, 906, 919, 929, 956, 974, 991, 1012, 1060, 1088, 1126, 1143, 1167, 1197, 1218, 1267, 1276, 1278, 1296, 1310, 1325, 1353, 1380, 1387, 1402, 1407, 1420, 1442, 1481, 1511, 1514, 1715, 1819, 3022, 3042, 3057, 3082, 3096, 3110, 3121, 3129, 3147, 3770, 3843
Zero-point energy: 519 kJ/mol
Entropy at 298.15 K (vibrations below 60 cm^-1 counted as 60): 512.2 J/(mol K)
Rotational constants (GHz): 0.589, 0.400, 0.335

**O=C(O)[C@@]1(Cl)C[C@@H](Cl)COC[C@H]1/C=N\O, C8H11Cl2NO4**

Frequencies (harmonic, cm-1): 43, 50, 60, 102, 121, 138, 157, 191, 198, 212, 277, 286, 322, 332, 346, 360, 393, 414, 479, 522, 528, 568, 599, 673, 695, 716, 784, 791, 868, 883, 905, 920, 930, 949, 977, 1027, 1052, 1118, 1134, 1145, 1172, 1179, 1214, 1264, 1275, 1286, 1310, 1316, 1330, 1347, 1359, 1386, 1398, 1403, 1405, 1418, 1472, 1510, 1514, 1705, 1815, 3022, 3039, 3068, 3100, 3111, 3116, 3129, 3136, 3181, 3774, 3844
Zero-point energy: 520 kJ/mol
Entropy at 298.15 K (vibrations below 60 cm^-1 counted as 60): 513.5 J/(mol K)
Rotational constants (GHz): 0.646, 0.379, 0.300

**O=C(O)[C@@]1(Cl)C[C@H](Cl)COC[C@@H]1/C=N/O, C8H11Cl2NO4**

Frequencies (harmonic, cm-1): 32, 56, 69, 91, 125, 143, 178, 200, 209, 215, 267, 270, 302, 311, 326, 365, 398, 412, 494, 514, 566, 587, 600, 631, 674, 698, 739, 781, 863, 884, 911, 918, 967, 984, 1007, 1040, 1064, 1067, 1134, 1158, 1174, 1205, 1230, 1251, 1272, 1288, 1293, 1317, 1329, 1350, 1370, 1377, 1397, 1404, 1428, 1450, 1492, 1498, 1515, 1699, 1808, 3013, 3018, 3091, 3093, 3106, 3112, 3120, 3134, 3144, 3769, 3842
Zero-point energy: 519 kJ/mol
Entropy at 298.15 K (vibrations below 60 cm^-1 counted as 60): 512.7 J/(mol K)
Rotational constants (GHz): 0.524, 0.422, 0.324

**C#CC/C(CP(C)C)=N/O, C7H12NOP**

Frequencies (harmonic, cm-1): 38, 40, 90, 115, 135, 194, 209, 220, 234, 280, 299, 329, 350, 376, 404, 450, 549, 642, 654, 662, 693, 727, 737, 808, 837, 851, 900, 925, 946, 960, 969, 1002, 1142, 1211, 1229, 1292, 1318, 1333, 1334, 1408, 1458, 1463, 1466, 1469, 1475, 1479, 1709, 2177, 3026, 3030, 3041, 3049, 3112, 3114, 3119, 3120, 3127, 3131, 3464, 3843
Zero-point energy: 465 kJ/mol
Entropy at 298.15 K (vibrations below 60 cm^-1 counted as 60): 463.0 J/(mol K)
Rotational constants (GHz): 1.402, 0.787, 0.578